Reaction enthalpies from bond strengths, calculated (gas phase, 298.15 K, bond dissociation enthalpies in kcal/mol, ±0.5 kcal/mol):

C=CCC(C)N=O + N → CC(N)N=O + C=CC
Broken: C-C in C=CCC(C)N=O 44.5, N-H in N 107.2
Formed: C-N in CC(N)N=O 59.9, C-H in C=CC 87.4
ΔH = 151.7 - 147.3 = 4.4 kcal/mol

[SiH3]N1C=CCC1 + CCl → C + [SiH3]N1C=CC(Cl)C1
Broken: H-C in [SiH3]N1C=CCC1 80.3, C-Cl in CCl 83.6
Formed: H-C in C 104.7, C-Cl in [SiH3]N1C=CC(Cl)C1 67.3
ΔH = 163.9 - 172.0 = -8.1 kcal/mol